Relaxed molecules: calculated positions (Å); atoms in the order of the SMILES, hydrogens last

COC[C@@H]1C=C[C@@H](c2ccc(C)cc2)C=C1

atom x y z
C1 4.675 -1.478 -3.276
O2 3.946 -0.946 -2.196
C3 2.778 -1.691 -1.941
C4 2.024 -1.039 -0.787
C5 0.878 -1.908 -0.370
C6 -0.393 -1.503 -0.343
C7 -0.840 -0.112 -0.699
C8 -1.596 0.514 0.459
C9 -0.943 0.781 1.663
C10 -1.627 1.345 2.729
C11 -2.984 1.661 2.630
C12 -3.725 2.244 3.799
C13 -3.631 1.398 1.426
C14 -2.945 0.831 0.354
C15 0.313 0.752 -1.123
C16 1.583 0.347 -1.149
H17 5.552 -0.854 -3.417
H18 4.993 -2.505 -3.071
H19 4.080 -1.474 -4.194
H20 2.139 -1.717 -2.833
H21 3.041 -2.724 -1.681
H22 2.743 -0.976 0.039
H23 1.114 -2.925 -0.078
H24 -1.167 -2.189 -0.022
H25 -1.548 -0.181 -1.532
H26 0.110 0.547 1.757
H27 -1.102 1.548 3.655
H28 -4.630 2.754 3.475
H29 -4.018 1.462 4.503
H30 -3.107 2.959 4.340
H31 -4.680 1.643 1.321
H32 -3.468 0.637 -0.575
H33 0.071 1.770 -1.402
H34 2.361 1.031 -1.463

Double bonds: C5=C6, C15=C16
Aromatic bonds: C8:C9, C8:C14, C9:C10, C10:C11, C11:C13, C13:C14

C[S@](=O)[C@@H]1COC(=O)[C@@H]1c1ccccc1

atom x y z
C1 -2.119 -0.522 1.093
S2 -1.773 1.127 0.468
O3 -3.095 1.733 0.168
C4 -1.105 0.709 -1.187
C5 -2.108 -0.083 -2.011
O6 -1.727 -1.461 -1.869
C7 -0.459 -1.574 -1.412
O8 0.060 -2.637 -1.238
C9 0.138 -0.185 -1.218
C10 1.135 0.008 -0.099
C11 1.453 -0.981 0.829
C12 2.360 -0.714 1.852
C13 2.961 0.533 1.955
C14 2.659 1.519 1.023
C15 1.754 1.257 0.005
H16 -2.780 -1.050 0.409
H17 -2.623 -0.357 2.042
H18 -1.192 -1.068 1.259
H19 -0.932 1.697 -1.609
H20 -2.057 0.184 -3.066
H21 -3.129 0.039 -1.656
H22 0.652 0.020 -2.164
H23 1.015 -1.963 0.741
H24 2.597 -1.490 2.566
H25 3.664 0.734 2.752
H26 3.127 2.492 1.088
H27 1.522 2.030 -0.717

Double bonds: S2=O3, C7=O8
Aromatic bonds: C10:C11, C10:C15, C11:C12, C12:C13, C13:C14, C14:C15

C=C[C@H](Cl)OC/C=C/[N+](=O)[O-]

atom x y z
C1 -3.570 -0.506 -0.496
C2 -2.496 -0.750 0.248
C3 -1.217 -1.220 -0.342
Cl4 -0.908 -2.929 0.215
O5 -0.196 -0.386 0.069
C6 1.044 -0.643 -0.560
C7 2.038 0.381 -0.146
C8 1.760 1.381 0.678
N9 2.798 2.339 1.033
O10 3.920 2.201 0.570
O11 2.453 3.238 1.790
H12 -4.494 -0.165 -0.052
H13 -3.554 -0.648 -1.568
H14 -2.496 -0.620 1.322
H15 -1.266 -1.297 -1.429
H16 0.927 -0.621 -1.650
H17 1.404 -1.639 -0.287
H18 3.041 0.294 -0.541
H19 0.814 1.590 1.145

Double bonds: C1=C2, C7=C8, N9=O10

O=C(O)OCBr

atom x y z
O1 -1.440 -0.495 -0.370
C2 -0.705 -0.340 0.563
O3 -0.924 -0.746 1.813
O4 0.483 0.284 0.540
C5 0.897 0.706 -0.732
Br6 1.777 -0.725 -1.700
H7 -1.782 -1.183 1.805
H8 1.635 1.481 -0.580
H9 0.057 1.020 -1.339

Double bond: O1=C2

BCc1ccco1

atom x y z
B1 0.716 0.589 1.679
C2 0.011 -0.805 1.572
C3 -0.195 -0.452 0.138
C4 -0.901 0.557 -0.458
C5 -0.559 0.530 -1.846
C6 0.340 -0.473 -1.985
O7 0.587 -1.073 -0.792
H8 1.849 0.693 1.334
H9 0.096 1.539 2.035
H10 -0.927 -0.931 2.100
H11 0.638 -1.686 1.643
H12 -1.594 1.214 0.037
H13 -0.930 1.168 -2.628
H14 0.872 -0.872 -2.828

Aromatic bonds: C3:C4, C3:O7, C4:C5, C5:C6, C6:O7

N#Cc1ccc([C@H](O)[C@H](O)CB(O)O)cc1

atom x y z
N1 3.318 3.538 -3.408
C2 2.504 2.903 -2.884
C3 1.491 2.121 -2.235
C4 1.127 0.879 -2.760
C5 0.138 0.137 -2.133
C6 -0.491 0.613 -0.982
C7 -1.528 -0.244 -0.302
O8 -2.371 0.496 0.573
C9 -0.902 -1.349 0.552
O10 -1.941 -2.171 1.061
C11 -0.022 -0.828 1.683
B12 0.556 -2.035 2.519
O13 1.230 -3.005 1.846
O14 0.447 -2.157 3.875
C15 -0.119 1.852 -0.466
C16 0.866 2.607 -1.087
H17 1.611 0.511 -3.652
H18 -0.151 -0.823 -2.544
H19 -2.135 -0.743 -1.065
H20 -2.978 1.017 0.044
H21 -0.309 -1.989 -0.101
H22 -2.580 -1.577 1.469
H23 -0.600 -0.132 2.296
H24 0.813 -0.262 1.259
H25 1.530 -3.705 2.430
H26 -0.055 -1.449 4.277
H27 -0.605 2.221 0.425
H28 1.154 3.569 -0.690

Triple bond: N1#C2
Aromatic bonds: C3:C4, C3:C16, C4:C5, C5:C6, C6:C15, C15:C16

Br/C=C/C=N/C1CC1

atom x y z
Br1 -1.578 4.759 -1.043
C2 -0.873 3.304 -0.094
C3 -0.757 2.083 -0.621
C4 -0.205 0.983 0.152
N5 -0.083 -0.178 -0.362
C6 0.467 -1.198 0.456
C7 1.304 -2.235 -0.245
C8 -0.069 -2.587 0.239
H9 -0.574 3.550 0.914
H10 -1.066 1.872 -1.636
H11 0.098 1.195 1.183
H12 0.755 -0.923 1.468
H13 2.155 -2.627 0.290
H14 1.437 -2.093 -1.306
H15 -0.162 -3.223 1.105
H16 -0.848 -2.680 -0.501

Double bonds: C2=C3, C4=N5

CCC(=O)CC(=O)B(O)O

atom x y z
C1 1.851 0.672 1.304
C2 2.143 -0.095 0.011
C3 0.879 -0.287 -0.775
O4 0.682 0.281 -1.833
C5 -0.191 -1.178 -0.170
C6 -1.399 -0.367 0.297
O7 -1.679 -0.347 1.484
B8 -2.366 0.422 -0.742
O9 -2.052 0.647 -2.028
O10 -3.551 0.835 -0.243
H11 1.124 0.149 1.924
H12 1.457 1.662 1.080
H13 2.764 0.791 1.882
H14 2.851 0.444 -0.614
H15 2.558 -1.077 0.250
H16 -0.527 -1.852 -0.961
H17 0.187 -1.750 0.674
H18 -1.128 0.436 -2.230
H19 -3.605 0.620 0.692

Double bonds: C3=O4, C6=O7